Computed conformers of CCOc1ccc(C=O)cc1C(C)=O (gas phase, atoms numbered as in the SMILES, hydrogens last, ±0.1 kcal/mol):

| conformer | shape | relative energy (kcal/mol) |
| --- | --- | --- |
| 1 | C1-C2-O3-C4 -179°; C2-O3-C4-C5 0°; C6-C7-C8-O9 0°; C10-C11-C12-C13 -162° | 0.00 |
| 2 | C1-C2-O3-C4 -179°; C2-O3-C4-C5 0°; C6-C7-C8-O9 -180°; C10-C11-C12-C13 -152° | 1.10 |
| 3 | C1-C2-O3-C4 -78°; C2-O3-C4-C5 -4°; C6-C7-C8-O9 0°; C10-C11-C12-C13 -160° | 1.22 |
| 4 | C1-C2-O3-C4 -79°; C2-O3-C4-C5 -2°; C6-C7-C8-O9 -179°; C10-C11-C12-C13 -151° | 2.37 |